**Bond strengths, calculated (gas phase, 298.15 K, ±0.5 kcal/mol)**

CC(=O)Nc1cscc1Cl:

bond: radicals formed, bond dissociation enthalpy (kcal/mol)
- C-H: CC(=O)Nc1cs[c]c1Cl + [H], 119.6
- C-H: CC(=O)Nc1[c]scc1Cl + [H], 118.6
- C-N: CC([NH])=O + Clc1[c]csc1, 115.2
- C-Cl: CC(=O)Nc1[c]csc1 + [Cl], 99.5
- C-H: [CH2]C(=O)Nc1cscc1Cl + [H], 97.8
- N-H: CC(=O)[N]c1cscc1Cl + [H], 97.3
- C-C: [CH3] + O=[C]Nc1cscc1Cl, 89.5
- C-N: C[C]=O + [NH]c1cscc1Cl, 83.3

NCC1CCO1:

- C-H: NCC1[CH]CO1 + [H], 102.6
- N-H: [NH]CC1CCO1 + [H], 101.0
- C-H: NC[C]1CCO1 + [H], 95.6
- C-H: NCC1C[CH]O1 + [H], 95.6
- C-H: N[CH]C1CCO1 + [H], 90.5
- C-N: [NH2] + [CH2]C1CCO1, 87.0
- C-C: [CH2]N + [CH]1CCO1, 82.3

CC(=O)COC=CC(F)(F)F:

- C-F: CC(=O)COC=C[C](F)F + [F], 119.5
- C-H: CC(=O)COC=[C]C(F)(F)F + [H], 115.6
- C-H: CC(=O)CO[C]=CC(F)(F)F + [H], 112.0
- C-C: [CH]=COCC(C)=O + F[C](F)F, 111.0
- C-O: CC(=O)C[O] + [CH]=CC(F)(F)F, 101.8
- C-H: [CH2]C(=O)COC=CC(F)(F)F + [H], 95.8
- C-H: CC(=O)[CH]OC=CC(F)(F)F + [H], 88.4
- C-C: [CH3] + O=[C]COC=CC(F)(F)F, 86.2
- C-C: C[C]=O + [CH2]OC=CC(F)(F)F, 80.8
- C-O: [CH2]C(C)=O + [O]C=CC(F)(F)F, 62.3

Oc1ccc(O)nn1:

- C-O: [OH] + Oc1cc[c]nn1, 115.0
- C-H: Oc1[c]cc(O)nn1 + [H], 113.6
- O-H: [O]c1ccc(O)nn1 + [H], 95.4

CCC(Cl)c1ccc(C)cc1:

- C-H: CCC(Cl)c1[c]cc(C)cc1 + [H], 112.7
- C-H: CCC(Cl)c1c[c]c(C)cc1 + [H], 112.7
- C-C: CCC(Cl)c1cc[c]cc1 + [CH3], 103.6
- C-H: [CH2]CC(Cl)c1ccc(C)cc1 + [H], 101.7
- C-C: CC[CH]Cl + Cc1cc[c]cc1, 100.9
- C-H: C[CH]C(Cl)c1ccc(C)cc1 + [H], 97.9
- C-C: [CH3] + [CH2]C(Cl)c1ccc(C)cc1, 90.2
- C-H: [CH2]c1ccc(C(Cl)CC)cc1 + [H], 89.4
- C-H: CC[C](Cl)c1ccc(C)cc1 + [H], 86.4
- C-C: [CH2]C + Cc1ccc([CH]Cl)cc1, 76.7
- C-Cl: CC[CH]c1ccc(C)cc1 + [Cl], 73.5

CCOC:

- C-H: [CH2]COC + [H], 102.5
- C-H: [CH2]OCC + [H], 96.1
- C-H: C[CH]OC + [H], 95.0
- C-C: [CH3] + [CH2]OC, 87.2
- C-O: [CH2]C + C[O], 85.7
- C-O: CC[O] + [CH3], 83.7